Enthalpies of isomers, computed (isolated molecules, 298.15 K):

C8H14F2N2O (±0.02 eV):

| isomer | relative enthalpy (eV) |
| --- | --- |
| CC(=O)N[C@H]1CCCN(C(F)F)C1 | 0.000 |
| O=C(CC(F)F)N[C@H]1CCCNC1 | 0.271 |
| C[C@]1(/C=N/OC(F)F)CCCNC1 | 2.290 |

C7H8F4N4 (±0.011 eV):

| isomer | relative enthalpy (eV) |
| --- | --- |
| N[C@H]1[C@H](CF)c2[nH]cnc2N1C(F)(F)F | 0.000 |
| N[C@H]1[C@@H](CF)c2[nH]cnc2N1C(F)(F)F | 0.075 |